# Geometry and vibrations, calculated (gas phase, Å, at the energy minimum)

## COc1occc1CCc1ccc2coc(F)c2c1F, C15H12F2O3

Harmonic vibrations (cm^-1): 21, 36, 45, 72, 80, 100, 125, 144, 174, 196, 200, 251, 261, 285, 314, 335, 381, 402, 443, 481, 515, 525, 560, 578, 606, 608, 628, 635, 645, 682, 694, 711, 724, 752, 757, 799, 813, 858, 898, 908, 922, 971, 988, 1002, 1040, 1066, 1074, 1105, 1131, 1143, 1167, 1180, 1192, 1202, 1211, 1230, 1235, 1278, 1286, 1304, 1346, 1362, 1375, 1383, 1430, 1444, 1482, 1485, 1492, 1498, 1500, 1515, 1551, 1562, 1591, 1654, 1704, 1727, 3043, 3044, 3048, 3095, 3105, 3125, 3164, 3182, 3207, 3246, 3292, 3303
Zero-point energy: 151.4 kcal/mol
Entropy at 298.15 K (vibrations below 60 cm^-1 counted as 60): 555.8 J/(mol K)
Rotational constants (GHz): 0.630, 0.239, 0.223

32
COc1occc1CCc1ccc2coc(F)c2c1F C15H12F2O3
C -3.00 -1.25 0.83
H -1.89 2.21 -1.49
C 3.59 -0.50 -1.50
C -2.25 1.24 0.40
C 0.66 1.54 -1.08
O -1.38 -1.82 2.26
F 3.66 2.83 -0.88
H -3.88 -1.32 0.21
C 3.24 1.61 -1.10
H 4.24 -1.34 -1.66
H 1.26 -2.27 -1.79
H -1.62 1.94 0.95
C -0.14 -0.69 -1.47
H -2.75 -3.28 1.73
H 1.16 -1.38 2.77
C -0.40 0.71 -1.22
C 2.23 -0.34 -1.45
H -2.47 0.55 -1.64
C -1.22 -0.52 1.91
C -2.48 -2.25 1.57
O -0.22 0.15 2.50
C -2.17 -0.10 1.05
H -1.00 -1.34 -1.56
F 0.49 2.85 -0.84
C 2.00 1.07 -1.19
O 4.20 0.71 -1.28
H -3.27 1.63 0.45
C 1.11 -1.22 -1.59
C -1.81 1.21 -1.07
H 1.78 0.29 2.71
H 1.26 -0.52 1.21
C 1.08 -0.41 2.28

## COc1onc2cc([Si](C)(C)C)c(C(C)C)cc12, C14H21NO2Si

Harmonic vibrations (cm^-1): 15, 41, 61, 70, 103, 110, 126, 131, 137, 156, 168, 186, 196, 210, 213, 222, 231, 243, 253, 265, 271, 303, 318, 397, 398, 425, 451, 462, 539, 579, 623, 639, 657, 684, 692, 692, 702, 707, 768, 769, 782, 791, 817, 863, 865, 868, 889, 892, 895, 910, 932, 974, 1002, 1042, 1096, 1132, 1146, 1167, 1184, 1208, 1230, 1267, 1288, 1289, 1298, 1299, 1322, 1352, 1374, 1401, 1419, 1423, 1459, 1462, 1462, 1463, 1469, 1473, 1480, 1486, 1492, 1496, 1502, 1504, 1508, 1511, 1517, 1552, 1613, 1693, 3027, 3027, 3027, 3028, 3030, 3061, 3084, 3102, 3104, 3105, 3108, 3110, 3110, 3115, 3116, 3120, 3123, 3142, 3182, 3185, 3200
Zero-point energy: 202.8 kcal/mol
Entropy at 298.15 K (vibrations below 60 cm^-1 counted as 60): 617.6 J/(mol K)
Rotational constants (GHz): 0.628, 0.232, 0.186

39
COc1onc2cc([Si](C)(C)C)c(C(C)C)cc12 C14H21NO2Si
H 4.43 -1.08 -4.24
H -3.03 -2.05 0.54
H -0.84 -3.36 2.25
H -2.57 0.55 -1.68
C 1.83 -0.22 -1.37
H 0.71 1.55 -1.95
Si -1.37 -0.93 1.97
C 2.94 -0.38 -2.18
H -2.05 0.22 4.05
H -1.64 3.62 0.25
C 4.57 -0.09 -3.83
C -3.07 -1.23 1.25
N 2.98 -2.10 -0.72
C -0.10 -0.61 0.61
H -3.01 2.23 -1.35
H -0.39 0.64 3.61
C 0.77 0.71 -1.27
C -1.32 1.52 -0.20
C -2.17 1.54 -1.46
C -0.81 2.93 0.13
H -0.22 2.92 1.05
H 5.39 -0.10 -3.12
H -1.59 1.86 -2.32
H 0.10 -2.38 3.38
O 3.37 0.36 -3.19
C -0.18 0.52 -0.30
C 0.94 -1.51 0.51
H -0.17 3.30 -0.67
H -3.76 -1.51 2.05
H 1.02 -2.36 1.18
C -1.39 0.47 3.21
C 1.93 -1.33 -0.49
H -1.61 -2.68 3.68
H 4.76 0.63 -4.61
H -3.48 -0.36 0.74
C -0.88 -2.48 2.90
O 3.62 -1.46 -1.82
H -1.96 1.22 0.62
H -1.74 1.42 2.79

## COc1oncc1/C(=N\c1n[nH]c([C@@H](O)CCO)c1S)S(N)(=O)=O, C11H15N5O6S2

Harmonic vibrations (cm^-1): 22, 23, 32, 47, 51, 60, 64, 75, 87, 112, 134, 139, 160, 166, 180, 187, 206, 211, 233, 256, 275, 277, 279, 294, 303, 315, 331, 359, 403, 443, 449, 481, 488, 516, 529, 570, 588, 615, 615, 627, 647, 669, 692, 695, 718, 740, 749, 769, 817, 852, 883, 890, 918, 922, 928, 961, 966, 992, 1035, 1050, 1069, 1090, 1110, 1120, 1148, 1180, 1183, 1194, 1199, 1210, 1216, 1236, 1268, 1282, 1316, 1327, 1342, 1382, 1393, 1403, 1414, 1422, 1430, 1463, 1466, 1475, 1478, 1505, 1507, 1515, 1525, 1570, 1597, 1606, 1653, 1676, 2656, 2999, 3034, 3051, 3067, 3090, 3109, 3153, 3196, 3248, 3527, 3633, 3667, 3711, 3841
Zero-point energy: 180.2 kcal/mol
Entropy at 298.15 K (vibrations below 60 cm^-1 counted as 60): 701.3 J/(mol K)
Rotational constants (GHz): 0.377, 0.124, 0.107

39
COc1oncc1/C(=N\c1n[nH]c([C@@H](O)CCO)c1S)S(N)(=O)=O C11H15N5O6S2
H 1.20 3.15 -0.34
N -1.87 0.66 -1.84
H -0.98 0.11 1.49
H 1.82 4.36 2.40
S -1.29 -4.07 -0.35
H 3.65 0.67 -1.02
C 1.36 3.07 0.74
H 0.53 -5.02 0.46
N 2.44 -1.00 -0.94
C 1.24 -0.20 0.82
C 2.19 0.74 0.47
H 3.76 3.47 0.47
C -4.95 -1.56 -0.52
O 3.71 2.51 0.38
H -5.16 -0.60 -0.07
C -0.48 -2.45 -0.45
C -0.88 -0.14 -1.54
C 2.51 2.10 1.01
N 0.76 -2.47 -0.18
H 0.43 -5.17 -1.21
C -2.66 -1.16 -0.82
C 1.45 -1.26 -0.11
H 2.53 5.43 -0.09
H 2.65 2.03 2.09
C 1.61 4.44 1.34
O 2.76 5.08 0.78
H -5.15 -1.53 -1.59
C -1.30 -1.33 -0.87
O -3.03 -0.01 -1.36
N 2.86 0.23 -0.57
S 0.14 -0.15 2.18
H -5.53 -2.35 -0.05
H 0.45 2.66 1.18
N -0.09 -5.16 -0.34
O -3.58 -1.93 -0.29
H 0.12 0.15 -1.82
H 0.73 5.08 1.22
O -2.01 -4.25 -1.57
O -1.94 -4.13 0.92

## COc1oncc1NC(=O)Nc1ccc(C(N)=O)c(NN)c1, C12H14N6O4

Harmonic vibrations (cm^-1): 21, 22, 36, 53, 61, 67, 88, 92, 118, 127, 175, 193, 213, 224, 236, 276, 281, 299, 313, 351, 368, 375, 396, 405, 440, 451, 468, 495, 527, 549, 571, 579, 596, 622, 636, 652, 680, 681, 693, 721, 753, 772, 789, 804, 829, 858, 885, 886, 910, 938, 947, 965, 1004, 1042, 1053, 1089, 1120, 1162, 1185, 1191, 1194, 1216, 1228, 1246, 1285, 1295, 1308, 1339, 1342, 1358, 1400, 1446, 1454, 1473, 1480, 1492, 1503, 1513, 1547, 1557, 1566, 1624, 1629, 1659, 1693, 1731, 1745, 1771, 3062, 3148, 3180, 3188, 3206, 3218, 3272, 3452, 3545, 3573, 3599, 3620, 3638, 3730
Zero-point energy: 174.2 kcal/mol
Entropy at 298.15 K (vibrations below 60 cm^-1 counted as 60): 628.6 J/(mol K)
Rotational constants (GHz): 0.493, 0.162, 0.127

36
COc1oncc1NC(=O)Nc1ccc(C(N)=O)c(NN)c1 C12H14N6O4
H -0.49 -1.05 1.65
C -1.04 2.85 1.04
H 3.24 -4.91 -2.23
C 1.44 -2.20 -1.56
N 0.09 -2.53 0.43
H 2.55 -1.68 -3.31
C 2.19 -3.46 -1.31
H 0.13 1.44 0.10
O 2.25 -3.99 -0.21
H 1.39 0.44 -3.72
O -1.70 3.19 3.13
N -1.95 4.39 2.43
C 1.74 -1.39 -2.66
H -1.64 4.94 0.46
N -0.49 2.22 -0.08
C 1.10 -0.19 -2.90
C -1.54 4.17 1.20
H -2.03 0.98 4.41
H -0.34 1.48 4.64
H -0.72 -0.21 4.22
N -0.72 -2.02 1.46
O -0.88 1.07 2.68
C -0.26 -0.59 -0.94
C -1.00 0.83 4.09
C 0.09 0.21 -2.02
N -0.58 1.43 -2.26
H -1.69 -2.05 1.16
H 0.78 -3.21 0.72
H -1.10 -0.30 -0.32
O -1.72 3.29 -1.66
C 0.43 -1.77 -0.66
H -0.71 1.72 -3.21
C -1.18 2.31 2.27
N 2.84 -4.00 -2.38
C -1.00 2.37 -1.34
H 2.54 -3.79 -3.32

## COc1oncc1S(=O)(=O)c1cccc2c[nH]cc12, C12H10N2O4S

Harmonic vibrations (cm^-1): 18, 31, 40, 83, 113, 134, 154, 170, 201, 236, 243, 278, 292, 304, 314, 344, 385, 462, 511, 552, 563, 573, 596, 611, 620, 626, 646, 659, 673, 706, 733, 740, 780, 805, 844, 874, 912, 920, 930, 931, 966, 982, 1030, 1056, 1091, 1135, 1152, 1172, 1184, 1188, 1200, 1212, 1232, 1242, 1308, 1330, 1374, 1378, 1394, 1394, 1458, 1473, 1481, 1499, 1504, 1509, 1560, 1563, 1581, 1656, 1669, 3067, 3152, 3184, 3193, 3201, 3212, 3258, 3278, 3292, 3672
Zero-point energy: 133.1 kcal/mol
Entropy at 298.15 K (vibrations below 60 cm^-1 counted as 60): 531.8 J/(mol K)
Rotational constants (GHz): 0.535, 0.283, 0.261

29
COc1oncc1S(=O)(=O)c1cccc2c[nH]cc12 C12H10N2O4S
H -2.30 1.90 2.41
N -2.37 -0.14 -2.78
H 1.92 -1.07 4.03
C -3.26 0.06 -1.78
H 3.18 -1.91 3.09
C -2.02 1.56 1.43
C 1.97 -0.35 -0.34
O 2.13 2.12 0.36
C 2.11 -1.03 0.84
C -2.56 0.61 -0.71
H -4.30 -0.18 -1.90
C -0.24 1.25 -0.20
C -1.19 0.72 -1.13
N 2.65 -2.47 -0.79
H -0.28 0.19 -3.11
H -3.99 0.96 0.89
O 1.61 1.51 -2.01
C 2.14 -1.59 3.11
H 2.35 -1.20 -2.38
H -2.60 -0.51 -3.68
H 1.49 -2.45 2.98
C -0.65 1.66 1.04
C -1.10 0.24 -2.43
O 2.51 -2.28 0.62
C 2.32 -1.32 -1.31
O 1.90 -0.63 2.07
S 1.47 1.29 -0.60
H 0.09 2.06 1.72
C -2.96 1.04 0.58